Distorted molecules: calculated positions (pm), relaxed positions (pm), forces (nN, ±0.014) and work on the way back, half of force times distance (zJ); atoms in the order of the SMILES, hydrogens last

NCCCCS

atom  x (pm)  y (pm)  z (pm)  x0 (pm)  y0 (pm)  z0 (pm)  Fx (nN)  Fy (nN)  Fz (nN)  work (zJ)
N1    184.3   -108.6  -15.2   184.3    -108.6   -15.2    0.035    0.013    -0.024   0
C2    142.9   31.1    -29.6   142.9    31.1     -29.6    0.029    0.004    -0.010   0
C3    37.5    67.4    73.8    37.5     67.4     73.8     -0.294   -0.032   -0.630   0
C4    -83.7   -25.3   74.5    -83.7    -25.3    74.5     -1.662   -1.104   -0.472   0
C5    -161.4  -50.7   -59.6   -151.3   -42.6    -60.6    12.059   8.589    -1.646   97
S6    -208.2  111.7   -137.8  -208.2   111.7    -137.8   -0.384   -1.206   0.525    0
H7    252.4   -132.5  -86.0   252.4    -132.5   -86.0    -0.024   0.002    0.036    0
H8    230.0   -121.9  74.2    230.0    -121.9   74.2     -0.009   -0.008   -0.017   0
H9    101.5   43.5    -129.8  101.5    43.5     -129.8   -0.019   -0.005   0.000    0
H10   226.0   102.1   -21.3   226.0    102.1    -21.3    -0.001   -0.005   -0.004   0
H11   82.8    66.1    173.4   82.8     66.1     173.4    -0.109   -0.096   -0.017   0
H12   5.7     170.0   55.2    5.7      170.0    55.2     0.009    0.000    0.007    0
H13   -156.6  12.2    146.7   -156.6   12.2     146.7    0.087    0.022    0.201    0
H14   -53.2   -124.5  108.2   -53.2    -124.5   108.2    0.083    0.036    0.183    0
H15   -81.8   -85.5   -132.6  -81.8    -85.5    -132.6   -1.957   -0.121   1.133    0
H16   -235.7  -110.6  -52.7   -235.7   -110.6   -52.7    -7.799   -6.283   0.783    0
H17   -292.6  147.5   -40.4   -292.6   147.5    -40.4    -0.046   0.197    -0.053   0

Sum of the work: 97 zJ. Energy above the relaxed shape: 88 zJ

COc1cc(C2CCC2)[nH]n1

atom  x (pm)  y (pm)  z (pm)  x0 (pm)  y0 (pm)  z0 (pm)  Fx (nN)  Fy (nN)  Fz (nN)  work (zJ)
C1    -31.8   431.1   97.1    -32.6    429.6    94.8     -0.623   -0.273   -4.044   5
O2    -78.7   303.8   125.1   -77.8    298.4    126.2    0.022    -4.070   -0.370   11
C3    -24.0   201.3   50.3    -22.4    201.2    52.2     0.922    3.569    0.130    1
C4    -51.9   66.6    68.1    -52.3    64.0     66.0     -1.438   -1.345   0.833    1
C5    25.4    2.9     -25.6   26.8     2.3      -28.6    1.938    -0.277   -1.871   4
C6    44.4    -138.7  -69.2   42.6     -140.3   -65.6    -2.703   -0.764   5.109    12
C7    -79.3   -222.5  -99.2   -83.3    -224.0   -99.6    -0.192   -1.512   -1.441   2
C8    -16.0   -345.1  -31.5   -16.6    -344.4   -29.9    -0.424   0.817    -0.160   0
C9    70.3    -251.0  43.7    73.7     -244.2   45.2     3.691    4.304    1.506    22
N10   96.3    102.0   -87.1   95.6     101.2    -90.0    1.267    -2.857   -2.190   4
N11   68.8    224.2   -46.0   67.3     225.0    -42.2    -2.037   1.255    2.420    7
H12   -56.9   454.0   -10.0   -55.1    454.3    -8.8     0.460    0.272    1.425    1
H13   -86.2   493.6   161.8   -85.8    496.1    162.0    -0.508   1.637    1.235    2
H14   74.0    435.4   107.0   74.9     437.9    110.3    1.386    0.495    0.477    2
H15   -122.0  19.7    137.0   -121.2   18.8     135.0    0.469    0.548    -0.408   0
H16   114.2   -153.6  -143.5  115.8    -149.5   -146.2   2.629    0.289    -2.666   6
H17   -108.4  -235.5  -201.6  -111.2   -233.0   -204.4   -0.162   0.142    -1.063   2
H18   -164.5  -189.1  -46.7   -168.7   -187.8   -42.5    -1.374   0.750    1.225    6
H19   42.3    -403.1  -98.7   41.1     -404.1   -100.5   0.588    -0.895   -1.150   1
H20   -75.8   -407.7  28.7    -79.4    -410.4   29.3     -1.355   -1.255   0.671    4
H21   179.0   -267.5  61.4    178.0    -270.1   62.2     -1.187   -0.632   -0.228   1
H22   30.9    -212.2  139.4   28.5     -213.0   139.2    -0.258   -0.663   -0.772   1
H23   161.8   86.9    -164.9  162.0    92.0     -164.4   -1.110   0.470    1.332    1

Sum of the work: 98 zJ. Energy above the relaxed shape: 96 zJ